Reaction thermochemistry, computed (gas phase, 298.15 K, machine-learned potential, ±0.03 eV)

reaction                                                            type                                             ΔH (eV)
CCOc1cccc(F)c1 + ClCl -> Fc1cccc(OCCCl)c1 + Cl                      chlorination of a saturated carbon               -1.157
CCOc1cccc(F)c1 + ClCl -> CCOc1ccc(Cl)c(F)c1 + Cl                    chlorination of the aromatic ring                -1.143
CCOc1cccc(N)c1 + ClCl -> CCOc1cccc(N)c1Cl + Cl                      chlorination of the aromatic ring                -1.261
CCOc1cccc(N)c1 + O[N+](=O)[O-] -> CCOc1cc(N)cc([N+](=O)[O-])c1 + O  nitration of the aromatic ring with nitric acid  -1.373
CCOc1cccc(O)c1 + ClCl -> CC(Cl)Oc1cccc(O)c1 + Cl                    chlorination of a saturated carbon               -1.400
CCOc1cccc(O)c1 + ClCl -> CCOc1ccc(Cl)c(O)c1 + Cl                    chlorination of the aromatic ring                -1.323